Calculated conformers (gas phase, atoms numbered as in the SMILES, hydrogens last, from a machine-learned potential, ±0.1 kcal/mol)

NC/C=C\C=C/C1CC1

conformer  shape                                                                      energy above the lowest (kcal/mol)
1          H10-N1-C2-C3 66°; N1-C2-C3-C4 -134°; C3-C4-C5-C6 -52°; C5-C6-C7-C8 -153°   0.00
2          H10-N1-C2-C3 -54°; N1-C2-C3-C4 112°; C3-C4-C5-C6 179°; C5-C6-C7-C8 147°    0.42
3          H10-N1-C2-C3 176°; N1-C2-C3-C4 125°; C3-C4-C5-C6 177°; C5-C6-C7-C8 148°    0.43
4          H10-N1-C2-C3 -61°; N1-C2-C3-C4 -112°; C3-C4-C5-C6 -180°; C5-C6-C7-C8 147°  0.44
5          H10-N1-C2-C3 -57°; N1-C2-C3-C4 123°; C3-C4-C5-C6 -57°; C5-C6-C7-C8 -159°   0.49

NC/C=C\C=C\C1CC1

conformer  shape                                                                      energy above the lowest (kcal/mol)
1          H10-N1-C2-C3 177°; N1-C2-C3-C4 121°; C3-C4-C5-C6 -180°; C5-C6-C7-C8 91°    0.00
2          H10-N1-C2-C3 -177°; N1-C2-C3-C4 -128°; C3-C4-C5-C6 -179°; C5-C6-C7-C8 90°  0.01
3          H10-N1-C2-C3 -168°; N1-C2-C3-C4 -67°; C3-C4-C5-C6 -177°; C5-C6-C7-C8 27°   1.32
4          H10-N1-C2-C3 -63°; N1-C2-C3-C4 112°; C3-C4-C5-C6 -44°; C5-C6-C7-C8 -147°   2.10

CC(=O)[C@@H]1[C@@H](COc2cnccn2)C[C@@H]2CCSC[C@]21Cl

conformer  shape                                                                                                                                    energy above the lowest (kcal/mol)
1          C1-C2-C4-C5 174°; C4-C5-C6-O7 58°; C5-C6-O7-C8 107°; C6-O7-C8-C9 -180°; C14 on C15 equatorial; Cl21 on C20 axial; C4 on C20 equatorial   0.00
2          C1-C2-C4-C5 11°; C4-C5-C6-O7 -175°; C5-C6-O7-C8 -177°; C6-O7-C8-C9 180°; C14 on C15 equatorial; Cl21 on C20 axial; C4 on C20 equatorial  0.15
3          C1-C2-C4-C5 25°; C4-C5-C6-O7 -54°; C5-C6-O7-C8 -81°; C6-O7-C8-C9 178°; C14 on C15 equatorial; Cl21 on C20 axial; C4 on C20 equatorial    0.52
4          C1-C2-C4-C5 174°; C4-C5-C6-O7 62°; C5-C6-O7-C8 180°; C6-O7-C8-C9 179°                                                                    3.32

CC(=O)[C@@H]1[C@@H](COc2cnccn2)C[C@H]2CCSC[C@]21Cl

conformer  shape                                                                                                                                 energy above the lowest (kcal/mol)
1          C1-C2-C4-C5 -141°; C4-C5-C6-O7 -65°; C5-C6-O7-C8 106°; C6-O7-C8-C9 179°; C14 on C15 axial; Cl21 on C20 axial; C4 on C20 equatorial    0.00
2          C1-C2-C4-C5 -143°; C4-C5-C6-O7 -179°; C5-C6-O7-C8 -179°; C6-O7-C8-C9 180°; C14 on C15 axial; Cl21 on C20 axial; C4 on C20 equatorial  0.29
3          C1-C2-C4-C5 -142°; C4-C5-C6-O7 175°; C5-C6-O7-C8 -105°; C6-O7-C8-C9 -179°; C14 on C15 axial; Cl21 on C20 axial; C4 on C20 equatorial  0.69
4          C1-C2-C4-C5 46°; C4-C5-C6-O7 -178°; C5-C6-O7-C8 80°; C6-O7-C8-C9 178°; C14 on C15 axial; Cl21 on C20 axial; C4 on C20 equatorial      2.03
5          C1-C2-C4-C5 21°; C4-C5-C6-O7 178°; C5-C6-O7-C8 80°; C6-O7-C8-C9 -177°                                                                 2.05